Heats of reaction, computed (isolated molecules, 298.15 K, ±0.6 kcal/mol)

reaction	type	reaction enthalpy (kcal/mol)	ΔG (kcal/mol)
CB(C)Cc1ccncc1 + ClCl (chlorine) ⇌ CB(C)Cc1ccnc(Cl)c1 + Cl (hydrogen chloride)	chlorination of the aromatic ring	-31.3	-30.6
CCCB(C)C + ClCl (chlorine) ⇌ CB(C)CCCCl + Cl (hydrogen chloride)	chlorination of a saturated carbon	-29.4	-28.7